## Computed conformers (gas phase, atoms numbered as in the SMILES, hydrogens last, ±0.4 kJ/mol)

### C#C/C=C\N(C)CCN

conformer: shape | energy above the lowest (kJ/mol)
1: C3-C4-N5-C6 -178°; C4-N5-C7-C8 106°; N5-C7-C8-N9 -58°; C7-C8-N9-H20 59° | 0.0
2: C3-C4-N5-C6 -2°; C4-N5-C7-C8 90°; N5-C7-C8-N9 -60°; C7-C8-N9-H20 58° | 0.5
3: C3-C4-N5-C6 -163°; C4-N5-C7-C8 -77°; N5-C7-C8-N9 173°; C7-C8-N9-H20 56° | 1.1
4: C3-C4-N5-C6 -165°; C4-N5-C7-C8 -77°; N5-C7-C8-N9 -177°; C7-C8-N9-H20 -169° | 5.0
5: C3-C4-N5-C6 -7°; C4-N5-C7-C8 83°; N5-C7-C8-N9 -180°; C7-C8-N9-H20 59° | 5.6

### [SiH3][C@@H]1[C@@H]2[C@@H](Oc3ccccc3)[C@H]12

1: C3-C4-O5-C6 161°; C4-O5-C6-C7 169° | 0.0
2: C3-C4-O5-C6 -90°; C4-O5-C6-C7 9° | 0.0
3: C3-C4-O5-C6 -98°; C4-O5-C6-C7 -86° | 13.7

### CN(C)[C@@H]1CCS[C@@]2(N)[C@@H](F)NCC[C@@H]12

1: C1-N2-C4-C5 54°; S7-C8-N9-H27 51°; N2 on C4 equatorial; N9 on C8 equatorial; C10 on C8 axial; C14 on C15 equatorial; S7 on C8 equatorial; N9 on C8 axial; F11 on C10 axial; C4 on C15 axial | 0.0
2: C1-N2-C4-C5 -141°; S7-C8-N9-H27 52°; N2 on C4 equatorial; N9 on C8 equatorial; C10 on C8 axial; C14 on C15 equatorial; S7 on C8 equatorial; N9 on C8 axial; F11 on C10 axial; C4 on C15 axial | 10.9
3: C1-N2-C4-C5 55°; S7-C8-N9-H27 170°; N2 on C4 equatorial; N9 on C8 equatorial; C10 on C8 axial; C14 on C15 equatorial; S7 on C8 equatorial; N9 on C8 axial; F11 on C10 axial; C4 on C15 axial | 15.0
4: C1-N2-C4-C5 79°; S7-C8-N9-H27 142° | 25.0

### CN(C)[C@@H]1CCS[C@@]2(N)[C@@H]1CCN[C@@H]2F

1: C1-N2-C4-C5 -179°; S7-C8-N9-H27 63° | 0.0
2: C1-N2-C4-C5 -83°; S7-C8-N9-H27 -161° | 5.1
3: C1-N2-C4-C5 -166°; S7-C8-N9-H27 -161° | 6.0
4: C1-N2-C4-C5 54°; S7-C8-N9-H27 -161° | 10.8

### CN(C)[C@@H]1CCS[C@@]2(N)[C@H](F)NCC[C@H]12

1: C1-N2-C4-C5 47°; S7-C8-N9-H27 37° | 0.0
2: C1-N2-C4-C5 56°; S7-C8-N9-H27 60° | 2.4
3: C1-N2-C4-C5 45°; S7-C8-N9-H27 167° | 10.2
4: C1-N2-C4-C5 -151°; S7-C8-N9-H27 56° | 10.5

### CC(C)CC[C@@H](C)Cl

1: C1-C2-C4-C5 -57°; C2-C4-C5-C6 -55°; C4-C5-C6-C7 180° | 0.0
2: C1-C2-C4-C5 -175°; C2-C4-C5-C6 178°; C4-C5-C6-C7 174° | 0.4
3: C1-C2-C4-C5 -174°; C2-C4-C5-C6 170°; C4-C5-C6-C7 64° | 2.0
4: C1-C2-C4-C5 -180°; C2-C4-C5-C6 57°; C4-C5-C6-C7 60° | 2.7
5: C1-C2-C4-C5 64°; C2-C4-C5-C6 -176°; C4-C5-C6-C7 174° | 3.5